## Computed deprotonation enthalpies of O=C(O)CCCCO (gas phase, 298.15 K, ±1.9 kJ/mol)

| ion formed | atom | deprotonation enthalpy (kJ/mol) |
| --- | --- | --- |
| O=C([O-])CCCCO | O | 1403.3 |
| O=C(O)[CH-]CCCO | C | 1494.4 |